## Reaction energies, computed (isolated molecules, 298.15 K, machine-learned potential, ±0.6 kcal/mol)

reaction: type, heat of reaction (kcal/mol)
- C=Cc1nc(Br)no1 + C -> C=C + Cc1nc(Br)no1: exchange of groups with methane, 5.0
- C=Cc1nc(Br)no1 + Br -> CC(Br)c1nc(Br)no1: addition of hydrogen bromide to the C=C bond, -14.0
- C=Cc1nc(Br)no1 + Cl -> ClCCc1nc(Br)no1: addition of hydrogen chloride to the C=C bond, -12.6
- C=Cc1nc(Br)no1 + O -> CC(O)c1nc(Br)no1: addition of water to the C=C bond, -9.2
- C=Cc1nc(CS)ns1 + Cl -> SCc1nsc(CCCl)n1: addition of hydrogen chloride to the C=C bond, -13.0
- C=Cc1nc(CS)ns1 + BrBr -> SCc1nsc(C(Br)CBr)n1: addition of bromine to the C=C bond, -24.5
- C=Cc1ncc(O)s1 + C=CC=C -> Oc1cnc(C2CC=CCC2)s1: Diels-Alder reaction with 1,3-butadiene, -37.4
- C=Cc1ncc(O)s1 + O -> OCCc1ncc(O)s1: addition of water to the C=C bond, -8.7
- C=Cc1ncc(O)s1 + O -> CC(O)c1ncc(O)s1: addition of water to the C=C bond, -10.0
- C=Cc1ncc(O)s1 + Cl -> CC(Cl)c1ncc(O)s1: addition of hydrogen chloride to the C=C bond, -12.8
- C=Cc1ncnn1C#N + O -> C=Cc1ncnn1C(N)=O: addition of water to the C≡N bond, -39.0
- C=Cc1ncnn1C#N + Br -> CC(Br)c1ncnn1C#N: addition of hydrogen bromide to the C=C bond, -14.4
- C=Cc1ncnn1C#N + C=CC=C -> N#Cn1ncnc1C1CC=CCC1: Diels-Alder reaction with 1,3-butadiene, -39.5
- C=Cc1ncnn1C#N + Br -> N#Cn1ncnc1CCBr: addition of hydrogen bromide to the C=C bond, -15.1
- C=Cc1ncnn1C=C + O[N+](=O)[O-] -> C=Cc1nc([N+](=O)[O-])nn1C=C + O: nitration of the aromatic ring with nitric acid, -22.4
- C=Cc1ncnn1C=C + [H][H] -> C=Cn1ncnc1CC: hydrogenation of the C=C bond, -29.6
- C=Cc1ncnn1C=C + C=CC=C -> C=Cn1ncnc1C1CC=CCC1: Diels-Alder reaction with 1,3-butadiene, -39.0
- C=Cc1ncnn1C=C + C=CC=C -> C=Cc1ncnn1C1CC=CCC1: Diels-Alder reaction with 1,3-butadiene, -40.6
- C=Cc1ncon1 + O -> OCCc1ncon1: addition of water to the C=C bond, -8.8
- C=Cc1ncon1 + Cl -> ClCCc1ncon1: addition of hydrogen chloride to the C=C bond, -12.8
- C=Cc1ncon1 + Br -> BrCCc1ncon1: addition of hydrogen bromide to the C=C bond, -14.9
- C=Cc1nn[nH]n1 + C=CC=C -> C1=CCC(c2nn[nH]n2)CC1: Diels-Alder reaction with 1,3-butadiene, -38.5
- C=Cc1nn[nH]n1 + [H][H] -> CCc1nn[nH]n1: hydrogenation of the C=C bond, -29.2
- C=Cc1nn[nH]n1 + O -> OCCc1nn[nH]n1: addition of water to the C=C bond, -9.2
- C=Cc1nnc(C#N)o1 + Br -> N#Cc1nnc(CCBr)o1: addition of hydrogen bromide to the C=C bond, -14.2
- C=Cc1nnc(C#N)o1 + C -> C=C + Cc1nnc(C#N)o1: exchange of groups with methane, 5.1
- C=Cc1nnc(C#N)o1 + O -> CC(O)c1nnc(C#N)o1: addition of water to the C=C bond, -8.4
- C=Cc1nnc(C#N)o1 + C -> C#N + C=Cc1nnc(C)o1: exchange of groups with methane, -4.4
- C=Cc1nnc(F)[nH]1 + C -> C=C + Cc1nnc(F)[nH]1: exchange of groups with methane, 5.9
- C=Cc1nnc(F)[nH]1 + C=CC=C -> Fc1nnc(C2CC=CCC2)[nH]1: Diels-Alder reaction with 1,3-butadiene, -39.4
- C=Cc1nnc(F)[nH]1 + O -> OCCc1nnc(F)[nH]1: addition of water to the C=C bond, -10.3
- C=Cc1nnc(F)[nH]1 + O -> CC(O)c1nnc(F)[nH]1: addition of water to the C=C bond, -10.5
- C=Cc1nnc(NN)s1 + Cl -> NNc1nnc(CCCl)s1: addition of hydrogen chloride to the C=C bond, -12.0
- C=Cc1nnc(NN)s1 + Br -> NNc1nnc(CCBr)s1: addition of hydrogen bromide to the C=C bond, -14.0
- C=Cc1nnc(NN)s1 + Cl -> CC(Cl)c1nnc(NN)s1: addition of hydrogen chloride to the C=C bond, -12.8
- C=Cc1nnc(NN)s1 + C=CC=C -> NNc1nnc(C2CC=CCC2)s1: Diels-Alder reaction with 1,3-butadiene, -38.0
- C=Cc1nnn(C)n1 + ClCl -> C=Cc1nnn(CCl)n1 + Cl: chlorination of a saturated carbon, -24.5
- C=Cc1nnn(C)n1 + Cl -> Cn1nnc(CCCl)n1: addition of hydrogen chloride to the C=C bond, -13.0
- C=Cc1nnn(C)n1 + O -> Cn1nnc(CCO)n1: addition of water to the C=C bond, -9.4
- C=Cc1nnn(C)n1 + O -> CC(O)c1nnn(C)n1: addition of water to the C=C bond, -9.3
- C=Cc1nnncc1C + O -> Cc1cnnnc1CCO: addition of water to the C=C bond, -10.1
- C=Cc1nnncc1C + ClCl -> C=Cc1nnnc(Cl)c1C + Cl: chlorination of the aromatic ring, -28.9
- C=Cc1nnncc1C + Br -> Cc1cnnnc1C(C)Br: addition of hydrogen bromide to the C=C bond, -16.2
- C=Cc1nnncc1C + ClCl -> C=Cc1nnncc1CCl + Cl: chlorination of a saturated carbon, -24.7